Isomers (computed, isolated molecules, 298.15 K):

**C5H7N3O3 (±0.9 kJ/mol)**

isomer: enthalpy above the lowest of these (kJ/mol)
Cc1cc(N(O)/C=N\O)no1: 0.0
Cc1cc(N(O)/C=N/O)no1: 1.3

**C11H20N2O2S (±1.1 kJ/mol)**

CN[C@H]1CC[C@H](/C(S)=N/O)CC[C@@H](C=O)C1: 0.0
CN[C@H]1CC[C@H](/C(S)=N/O)CC[C@H](C=O)C1: 3.3
CN[C@H]1CC[C@@H](/C(S)=N/O)CC[C@H](C=O)C1: 6.8
CN[C@H]1CC[C@H](/C(S)=N\O)CC[C@H](C=O)C1: 12.8

**C7H7F (±0.8 kJ/mol)**

F[C@H]1[C@@H]2C=CC=C[C@H]12: 0.0
F[C@@H]1[C@@H]2C=CC=C[C@H]12: 4.9

**C5H11NO (±0.7 kJ/mol)**

C[C@H]1C[C@@H](N)CO1: 0.0
C[C@H]1C[C@H](N)CO1: 0.4

**C10H12S (±0.9 kJ/mol)**

C=CC[C@H]1C[C@H]1c1cccs1: 0.0
C=CC[C@H]1C[C@@H]1c1cccs1: 0.1

**C7H11NO4 (±0.9 kJ/mol)**

O=C(O)[C@H]1CCC[C@H]([N+](=O)[O-])C1: 0.0
O=C(O)[C@H]1CCC[C@@H]([N+](=O)[O-])C1: 0.7

**C7H9F3O3S (±1 kJ/mol)**

O=C[C@H]1CS[C@@H](O)C[C@@H]1OC(F)(F)F: 0.0
O=C[C@H]1CS[C@H](O)C[C@H]1OC(F)(F)F: 3.6
O=C[C@H]1CS[C@@H](O)C[C@H]1OC(F)(F)F: 8.2
O=C[C@H]1CS[C@H](O)C[C@@H]1OC(F)(F)F: 12.6

**C17H27N5OS (±4 kJ/mol)**

COc1nccn1CCc1scc2c1CCC[C@H](NN)[C@H]2N(C)C: 0.0
CCc1cn[nH]c1/C=C\[C@H]1C[C@H]2SCC[C@@H](/C=N/O)[C@]2(CN)CN1: 32.9